**Conformers (computed, gas phase, atoms numbered as in the SMILES, hydrogens last, from a machine-learned potential, ±0.004 eV)**

CN(c1nn[nH]n1)[C@]1(S(C)(=O)=O)CCS[C@@H](C=O)[C@H](O[C@@H]2CS2)C1:

{"conformer": "1", "shape": "C1-N2-C3-N4 18°; C1-N2-C8-S9 72°; N2-C8-S9-C10 56°; S15-C16-C17-O18 108°; C16-C19-O20-C21 156°", "delta_e_ev": 0.000}
{"conformer": "2", "shape": "C1-N2-C3-N4 -1°; C1-N2-C8-S9 -74°; N2-C8-S9-C10 -177°; S15-C16-C17-O18 112°; C16-C19-O20-C21 143°", "delta_e_ev": 0.089}
{"conformer": "3", "shape": "C1-N2-C3-N4 152°; C1-N2-C8-S9 -83°; N2-C8-S9-C10 -44°; S15-C16-C17-O18 106°; C16-C19-O20-C21 152°", "delta_e_ev": 0.103}
{"conformer": "4", "shape": "C1-N2-C3-N4 -23°; C1-N2-C8-S9 -81°; N2-C8-S9-C10 -44°; S15-C16-C17-O18 -106°; C16-C19-O20-C21 164°", "delta_e_ev": 0.155}
{"conformer": "5", "shape": "C1-N2-C3-N4 -147°; C1-N2-C8-S9 -94°; N2-C8-S9-C10 49°; S15-C16-C17-O18 116°; C16-C19-O20-C21 135°", "delta_e_ev": 0.157}

C1CC[C@H]2CNC[C@H]3CCCC[C@]23CC1:

{"conformer": "1", "shape": "C3 on C4 equatorial; C9 on C8 equatorial; C12 on C13 equatorial; C14 on C13 axial; C7 on C8 equatorial; C14 on C13 axial; C4 on C13 equatorial", "delta_e_ev": 0.000}
{"conformer": "2", "shape": "differs in other angles", "delta_e_ev": 0.028}
{"conformer": "3", "shape": "C3 on C4 equatorial; C9 on C8 equatorial; C12 on C13 equatorial; C14 on C13 axial; C7 on C8 equatorial; C14 on C13 axial; C4 on C13 equatorial", "delta_e_ev": 0.153}